**Electron affinities of radicals, computed (isolated molecules, 298.15 K, ±2 kJ/mol)**

radical	anion	electron affinity (kJ/mol)
[O]Cc1cccc(O)n1	[O-]Cc1cccc(O)n1	215.9
[O]c1cccc(CO)n1	[O-]c1cccc(CO)n1	286.0